## Computed reaction energies (isolated molecules, 298.15 K, ±0.7 kcal/mol)

reaction: type | reaction enthalpy (kcal/mol)
Oc1ccc(C2CC2)cc1 + ClCl (chlorine) -> Oc1ccc(C2(Cl)CC2)cc1 + Cl (hydrogen chloride): chlorination of a saturated carbon | -29.0
Oc1ccc(C2CC2)cc1 + ClCl (chlorine) -> Oc1ccc(C2CC2)cc1Cl + Cl (hydrogen chloride): chlorination of the aromatic ring | -31.0
Oc1ccc(C2CC2)cc1 + [H][H] (hydrogen) -> CCCc1ccc(O)cc1: opening of the three-membered ring with hydrogen | -35.9
Oc1ccc(C2CC2)cc1 + ClCl (chlorine) -> Oc1ccc(C2CC2)c(Cl)c1 + Cl (hydrogen chloride): chlorination of the aromatic ring | -29.2
Oc1ccc(C2CC2)cc1 + [H][H] (hydrogen) -> CC(C)c1ccc(O)cc1: opening of the three-membered ring with hydrogen | -36.7
Oc1ccc(C2CC2)cc1 + O[N+](=O)[O-] (nitric acid) -> O=[N+]([O-])c1cc(C2CC2)ccc1O + O (water): nitration of the aromatic ring with nitric acid | -34.3
Oc1ccc(C2CC2)cc1 + O[N+](=O)[O-] (nitric acid) -> O=[N+]([O-])c1cc(O)ccc1C1CC1 + O (water): nitration of the aromatic ring with nitric acid | -28.0
Oc1ccc(C2CC2)cc1 + ClCl (chlorine) -> Oc1ccc(C2CC2Cl)cc1 + Cl (hydrogen chloride): chlorination of a saturated carbon | -27.9
Oc1ccc(Cc2ccccc2)cc1 + O[N+](=O)[O-] (nitric acid) -> O=[N+]([O-])c1cc(Cc2ccccc2)ccc1O + O (water): nitration of the aromatic ring with nitric acid | -34.4
Oc1ccc(Cc2ccccc2)cc1 + ClCl (chlorine) -> Oc1ccc(Cc2ccccc2)cc1Cl + Cl (hydrogen chloride): chlorination of the aromatic ring | -31.0
Oc1ccc(Cc2ccccc2)cc1 + O[N+](=O)[O-] (nitric acid) -> O=[N+]([O-])c1ccccc1Cc1ccc(O)cc1 + O (water): nitration of the aromatic ring with nitric acid | -28.9
Oc1ccc(Cc2ccccc2)cc1 + ClCl (chlorine) -> Oc1ccc(C(Cl)c2ccccc2)cc1 + Cl (hydrogen chloride): chlorination of a saturated carbon | -28.5
Oc1ccc(Cc2ccccc2)cc1 + ClCl (chlorine) -> Oc1ccc(Cc2ccc(Cl)cc2)cc1 + Cl (hydrogen chloride): chlorination of the aromatic ring | -29.5
Oc1ccc(Cc2ccccc2)cc1 + C (methane) -> Cc1ccc(O)cc1 + Cc1ccccc1 (toluene): exchange of groups with methane | 2.7
Oc1ccc(Cl)cc1 + O[N+](=O)[O-] (nitric acid) -> O=[N+]([O-])c1cc(O)ccc1Cl + O (water): nitration of the aromatic ring with nitric acid | -23.1
Oc1ccc(Cl)cc1 + O[N+](=O)[O-] (nitric acid) -> O=[N+]([O-])c1cc(Cl)ccc1O + O (water): nitration of the aromatic ring with nitric acid | -32.3
Oc1ccc(Cl)cc1 + ClCl (chlorine) -> Oc1ccc(Cl)cc1Cl + Cl (hydrogen chloride): chlorination of the aromatic ring | -30.0
Oc1ccc(Cl)cc1 + ClCl (chlorine) -> Oc1ccc(Cl)c(Cl)c1 + Cl (hydrogen chloride): chlorination of the aromatic ring | -27.1
Oc1ccc(F)cc1 + ClCl (chlorine) -> Oc1ccc(F)c(Cl)c1 + Cl (hydrogen chloride): chlorination of the aromatic ring | -26.5
Oc1ccc(F)cc1 + O[N+](=O)[O-] (nitric acid) -> O=[N+]([O-])c1cc(O)ccc1F + O (water): nitration of the aromatic ring with nitric acid | -23.2
Oc1ccc(F)cc1 + O[N+](=O)[O-] (nitric acid) -> O=[N+]([O-])c1cc(F)ccc1O + O (water): nitration of the aromatic ring with nitric acid | -32.4
Oc1ccc(F)cc1 + ClCl (chlorine) -> Oc1ccc(F)cc1Cl + Cl (hydrogen chloride): chlorination of the aromatic ring | -30.0
Oc1ccc(O)cc1 + O[N+](=O)[O-] (nitric acid) -> O=[N+]([O-])c1cc(O)ccc1O + O (water): nitration of the aromatic ring with nitric acid | -33.8
Oc1ccc(O)cc1 + ClCl (chlorine) -> Oc1ccc(O)c(Cl)c1 + Cl (hydrogen chloride): chlorination of the aromatic ring | -30.5
Sc1ccc(-c2ccccc2)cc1 + O[N+](=O)[O-] (nitric acid) -> O=[N+]([O-])c1cc(S)ccc1-c1ccccc1 + O (water): nitration of the aromatic ring with nitric acid | -25.4
Sc1ccc(-c2ccccc2)cc1 + ClCl (chlorine) -> Sc1ccc(-c2ccc(Cl)cc2)cc1 + Cl (hydrogen chloride): chlorination of the aromatic ring | -29.4
Sc1ccc(-c2ccccc2)cc1 + ClCl (chlorine) -> Sc1ccc(-c2cccc(Cl)c2)cc1 + Cl (hydrogen chloride): chlorination of the aromatic ring | -29.5
Sc1ccc(-c2ccccc2)cc1 + O[N+](=O)[O-] (nitric acid) -> O=[N+]([O-])c1ccc(-c2ccc(S)cc2)cc1 + O (water): nitration of the aromatic ring with nitric acid | -30.7
Sc1ccc(Br)cc1 + O[N+](=O)[O-] (nitric acid) -> O=[N+]([O-])c1cc(S)ccc1Br + O (water): nitration of the aromatic ring with nitric acid | -22.8
Sc1ccc(Br)cc1 + ClCl (chlorine) -> Sc1ccc(Br)c(Cl)c1 + Cl (hydrogen chloride): chlorination of the aromatic ring | -27.1
Sc1ccc(Br)cc1 + Cl (hydrogen chloride) -> Sc1ccc(Cl)cc1 + Br (hydrogen bromide): exchange of bromine for chlorine | 1.1
Sc1ccc(Br)cc1 + O[N+](=O)[O-] (nitric acid) -> O=[N+]([O-])c1cc(Br)ccc1S + O (water): nitration of the aromatic ring with nitric acid | -26.0
Sc1ccc(Br)cc1 + ClCl (chlorine) -> Sc1ccc(Br)cc1Cl + Cl (hydrogen chloride): chlorination of the aromatic ring | -28.8
Sc1ccc(C2CC2)cc1 + [H][H] (hydrogen) -> CCCc1ccc(S)cc1: opening of the three-membered ring with hydrogen | -35.8
Sc1ccc(C2CC2)cc1 + [H][H] (hydrogen) -> CC(C)c1ccc(S)cc1: opening of the three-membered ring with hydrogen | -36.6
Sc1ccc(C2CC2)cc1 + ClCl (chlorine) -> Sc1ccc(C2CC2)cc1Cl + Cl (hydrogen chloride): chlorination of the aromatic ring | -28.8
Sc1ccc(C2CC2)cc1 + O[N+](=O)[O-] (nitric acid) -> O=[N+]([O-])c1cc(C2CC2)ccc1S + O (water): nitration of the aromatic ring with nitric acid | -27.9
Sc1ccc(C2CC2)cc1 + ClCl (chlorine) -> Sc1ccc(C2(Cl)CC2)cc1 + Cl (hydrogen chloride): chlorination of a saturated carbon | -28.5
Sc1ccc(C2CC2)cc1 + O[N+](=O)[O-] (nitric acid) -> O=[N+]([O-])c1cc(S)ccc1C1CC1 + O (water): nitration of the aromatic ring with nitric acid | -27.4
Sc1ccc(C2CC2)cc1 + ClCl (chlorine) -> Sc1ccc(C2CC2Cl)cc1 + Cl (hydrogen chloride): chlorination of a saturated carbon | -27.6
Sc1ccc(C2CC2)cc1 + ClCl (chlorine) -> Sc1ccc(C2CC2)c(Cl)c1 + Cl (hydrogen chloride): chlorination of the aromatic ring | -29.0
Sc1ccc(Cc2ccccc2)cc1 + C (methane) -> Cc1ccc(S)cc1 + Cc1ccccc1 (toluene): exchange of groups with methane | 2.6
Sc1ccc(Cc2ccccc2)cc1 + ClCl (chlorine) -> Sc1ccc(C(Cl)c2ccccc2)cc1 + Cl (hydrogen chloride): chlorination of a saturated carbon | -28.0
Sc1ccc(Cc2ccccc2)cc1 + ClCl (chlorine) -> Sc1ccc(Cc2cccc(Cl)c2)cc1 + Cl (hydrogen chloride): chlorination of the aromatic ring | -29.6
Sc1ccc(Cc2ccccc2)cc1 + ClCl (chlorine) -> Sc1ccc(Cc2ccccc2Cl)cc1 + Cl (hydrogen chloride): chlorination of the aromatic ring | -30.0
Sc1ccc(Cc2ccccc2)cc1 + O[N+](=O)[O-] (nitric acid) -> O=[N+]([O-])c1cc(Cc2ccccc2)ccc1S + O (water): nitration of the aromatic ring with nitric acid | -27.8
Sc1ccc(Cc2ccccc2)cc1 + O[N+](=O)[O-] (nitric acid) -> O=[N+]([O-])c1ccccc1Cc1ccc(S)cc1 + O (water): nitration of the aromatic ring with nitric acid | -28.7
Sc1ccc(Cl)cc1 + O[N+](=O)[O-] (nitric acid) -> O=[N+]([O-])c1cc(S)ccc1Cl + O (water): nitration of the aromatic ring with nitric acid | -22.8
Sc1ccc(Cl)cc1 + ClCl (chlorine) -> Sc1ccc(Cl)cc1Cl + Cl (hydrogen chloride): chlorination of the aromatic ring | -28.7
Sc1ccc(Cl)cc1 + O[N+](=O)[O-] (nitric acid) -> O=[N+]([O-])c1cc(Cl)ccc1S + O (water): nitration of the aromatic ring with nitric acid | -26.0
Sc1ccc(Cl)cc1 + ClCl (chlorine) -> Sc1ccc(Cl)c(Cl)c1 + Cl (hydrogen chloride): chlorination of the aromatic ring | -27.0
[N-]=[N+]=Cc1ccc(CO)cc1 + O[N+](=O)[O-] (nitric acid) -> [N-]=[N+]=Cc1ccc(CO)cc1[N+](=O)[O-] + O (water): nitration of the aromatic ring with nitric acid | -27.9
[N-]=[N+]=Cc1ccc(CO)cc1 + O[N+](=O)[O-] (nitric acid) -> [N-]=[N+]=Cc1ccc(CO)c([N+](=O)[O-])c1 + O (water): nitration of the aromatic ring with nitric acid | -29.5
[N-]=[N+]=Cc1ccc(CO)cc1 + C (methane) -> CO (methanol) + Cc1ccc(C=[N+]=[N-])cc1: exchange of groups with methane | 4.8
[N-]=[N+]=Cc1ccc(CO)cc1 + ClCl (chlorine) -> [N-]=[N+]=Cc1ccc(CO)c(Cl)c1 + Cl (hydrogen chloride): chlorination of the aromatic ring | -29.8
[N-]=[N+]=Cc1ccc(CO)cc1 + ClCl (chlorine) -> [N-]=[N+]=Cc1ccc(C(O)Cl)cc1 + Cl (hydrogen chloride): chlorination of a saturated carbon | -33.1
[N-]=[N+]=Cc1ccc(CO)cc1 + O (water) -> OCc1ccc(CO)cc1 + N#N (nitrogen): exchange of diazo nitrogen for water | -51.8
[N-]=[N+]=Cc1ccc(CO)cc1 -> [N-]=[N+]=Cc1ccc(C=O)cc1 + [H][H] (hydrogen): loss of hydrogen from the alcohol | 12.9
[N-]=[N+]=Cc1ccc(CO)cc1 + C (methane) -> C=[N+]=[N-] (diazomethane) + Cc1ccc(CO)cc1: exchange of groups with methane | 7.2
[N-]=[N+]=Nc1ccc(O)cc1 + ClCl (chlorine) -> [N-]=[N+]=Nc1ccc(O)cc1Cl + Cl (hydrogen chloride): chlorination of the aromatic ring | -25.9
[N-]=[N+]=Nc1ccc(O)cc1 + O[N+](=O)[O-] (nitric acid) -> [N-]=[N+]=Nc1ccc(O)c([N+](=O)[O-])c1 + O (water): nitration of the aromatic ring with nitric acid | -32.4
[N-]=[N+]=Nc1ccc(O)cc1 + ClCl (chlorine) -> [N-]=[N+]=Nc1ccc(O)c(Cl)c1 + Cl (hydrogen chloride): chlorination of the aromatic ring | -30.2
[N-]=[N+]=Nc1ccc(O)cc1 + O[N+](=O)[O-] (nitric acid) -> [N-]=[N+]=Nc1ccc(O)cc1[N+](=O)[O-] + O (water): nitration of the aromatic ring with nitric acid | -23.4
[N-]=[N+]=Nc1ccc(O)cc1 + [H][H] (hydrogen) -> Nc1ccc(O)cc1 + N#N (nitrogen): reduction of the azide with hydrogen | -77.3
[N-]=[N+]=Nc1ccc(O)cc1 + C#C (acetylene) -> Oc1ccc(-n2ccnn2)cc1: addition of acetylene to the azide | -63.5